Effects of one substituent (computed, gas phase, 298.15 K, machine-learned potential, ±0.02 eV):

Bond dissociation enthalpy:

substituent	molecule	product	bond dissociation enthalpy (eV)
aminomethyl	NCCC(=O)Nc1cccc(C=O)c1	NCCC(=O)Nc1[c]c(C=O)ccc1 + [H]	4.930
vinyl	C=CCC(=O)Nc1cccc(C=O)c1	C=CCC(=O)Nc1[c]c(C=O)ccc1 + [H]	4.937
methoxycarbonyl	COC(=O)CC(=O)Nc1cccc(C=O)c1	COC(=O)CC(=O)Nc1[c]c(C=O)ccc1 + [H]	4.943
phenyl	O=Cc1cccc(NC(=O)Cc2ccccc2)c1	O=Cc1[c]c(NC(=O)Cc2ccccc2)ccc1 + [H]	4.950
mercapto	O=Cc1cccc(NC(=O)CS)c1	O=Cc1[c]c(NC(=O)CS)ccc1 + [H]	4.952
methoxy	COCC(=O)Nc1cccc(C=O)c1	COCC(=O)Nc1[c]c(C=O)ccc1 + [H]	4.955
amino	NCC(=O)Nc1cccc(C=O)c1	NCC(=O)Nc1[c]c(C=O)ccc1 + [H]	4.958
fluoro	O=Cc1cccc(NC(=O)CF)c1	O=Cc1[c]c(NC(=O)CF)ccc1 + [H]	4.958
dimethylamino	CN(C)CC(=O)Nc1cccc(C=O)c1	CN(C)CC(=O)Nc1[c]c(C=O)ccc1 + [H]	4.960
hydroxy	O=Cc1cccc(NC(=O)CO)c1	O=Cc1[c]c(NC(=O)CO)ccc1 + [H]	4.968
hydroxymethyl	O=Cc1cccc(NC(=O)CCO)c1	O=Cc1[c]c(NC(=O)CCO)ccc1 + [H]	4.969
cyclopropyl	O=Cc1cccc(NC(=O)CC2CC2)c1	O=Cc1[c]c(NC(=O)CC2CC2)ccc1 + [H]	5.001

Deprotonation enthalpy:

substituent	molecule	product	deprotonation enthalpy (eV)
bromo	O=C(NCO)NCBr	O=C([N-]CO)NCBr	14.832
trifluoromethyl	O=C(NCO)NCC(F)(F)F	O=C([N-]CO)NCC(F)(F)F	15.027
acetamido	CC(=O)NCNC(=O)NCO	CC(=O)NCNC(=O)[N-]CO	15.087
mercapto	O=C(NCO)NCS	O=C([N-]CO)NCS	15.104
formyl	O=CCNC(=O)NCO	O=CCNC(=O)[N-]CO	15.122
hydroxy	O=C(NCO)NCO	O=C([N-]CO)NCO	15.130
methylthio	CSCNC(=O)NCO	CSCNC(=O)[N-]CO	15.131
methoxy	COCNC(=O)NCO	COCNC(=O)[N-]CO	15.193
benzyl	O=C(NCO)NCCc1ccccc1	O=C([N-]CO)NCCc1ccccc1	15.261
ethyl	CCCNC(=O)NCO	CCCNC(=O)[N-]CO	15.367
methyl	CCNC(=O)NCO	CCNC(=O)[N-]CO	15.414
H	CNC(=O)NCO	CNC(=O)[N-]CO	15.428

Proton affinity:

substituent	molecule	product	proton affinity (eV)
H	CC(N)(C#N)c1ccc(N)cc1	CC([NH3+])(C#N)c1ccc(N)cc1	9.246
methyl	CCC(N)(C#N)c1ccc(N)cc1	CCC([NH3+])(C#N)c1ccc(N)cc1	9.301
methylsulfonyl	CS(=O)(=O)CC(N)(C#N)c1ccc(N)cc1	CS(=O)(=O)CC([NH3+])(C#N)c1ccc(N)cc1	9.383
cyclopropyl	N#CC(N)(CC1CC1)c1ccc(N)cc1	N#CC([NH3+])(CC1CC1)c1ccc(N)cc1	9.445
methoxy	COCC(N)(C#N)c1ccc(N)cc1	COCC([NH3+])(C#N)c1ccc(N)cc1	9.456
methoxycarbonyl	COC(=O)CC(N)(C#N)c1ccc(N)cc1	COC(=O)CC([NH3+])(C#N)c1ccc(N)cc1	9.597